Distorted molecules, computed positions (Å), displacements from the relaxed shape (Å), forces (eV/Å, ±0.009) and work on the way back, half of force times distance (eV). Atoms in the order of the SMILES, hydrogens last

Cc1ccc(C=C=CCC2CCC2)cc1

atom  x (Å)   y (Å)   z (Å)   dx (Å)  dy (Å)  dz (Å)  Fx (eV/Å)  Fy (eV/Å)  Fz (eV/Å)  work (eV)
C1    4.342   -2.580  -1.020  0.000   0.000   0.000   0.008      -0.018     -0.002     0.000
C2    3.010   -1.978  -1.363  0.000   0.000   0.000   0.000      -0.001     0.024      0.000
C3    2.025   -1.817  -0.383  0.000   0.000   0.000   -0.001     0.003      -0.002     0.000
C4    0.804   -1.236  -0.679  0.000   0.000   0.000   -0.006     0.003      -0.002     0.000
C5    0.522   -0.793  -1.976  0.000   0.000   0.000   -0.007     -0.001     -0.015     0.000
C6    -0.760  -0.163  -2.325  0.000   0.000   0.000   -0.004     0.002      0.014      0.000
C7    -1.727  0.090   -1.471  0.000   0.000   0.000   0.004      0.003      -0.006     0.000
C8    -2.662  0.371   -0.601  0.000   0.000   0.000   0.014      -0.011     -0.007     0.000
C9    -2.705  1.648   0.196   0.000   0.000   0.000   0.000      0.007      -0.001     0.000
C10   -2.459  1.392   1.671   0.000   0.000   0.000   0.038      0.076      0.005      0.000
C11   -2.265  2.606   2.607   0.000   0.000   0.000   -0.038     0.044      0.029      0.000
C12   -1.171  1.806   3.347   0.000   0.000   0.000   -0.024     0.063      -0.013     0.000
C13   -1.061  0.895   2.104   0.000   0.000   0.000   -0.696     6.024      -0.957     0.000
C14   1.498   -0.959  -2.957  0.000   0.000   0.000   -0.004     0.010      0.003      0.000
C15   2.724   -1.542  -2.653  0.000   0.000   0.000   0.006      -0.005     -0.033     0.000
H16   4.982   -1.849  -0.525  0.000   0.000   0.000   0.005      0.001      -0.001     0.000
H17   4.229   -3.426  -0.343  0.000   0.000   0.000   -0.001     0.006      -0.009     0.000
H18   4.859   -2.924  -1.914  0.000   0.000   0.000   -0.004     0.005      0.012      0.000
H19   2.222   -2.156  0.627   0.000   0.000   0.000   0.005      -0.002     0.003      0.000
H20   0.054   -1.123  0.092   0.000   0.000   0.000   0.003      0.001      -0.003     0.000
H21   -0.899  0.114   -3.365  0.000   0.000   0.000   -0.002     -0.002     0.005      0.000
H22   -3.435  -0.367  -0.404  0.000   0.000   0.000   -0.003     0.001      -0.001     0.000
H23   -3.677  2.129   0.065   0.000   0.000   0.000   -0.017     0.006      -0.005     0.000
H24   -1.945  2.333   -0.183  0.000   0.000   0.000   -0.004     -0.003     0.007      0.000
H25   -3.229  0.730   2.073   0.000   0.000   0.000   0.002      -0.015     0.000      0.000
H26   -1.836  3.447   2.059   0.000   0.000   0.000   -0.002     -0.015     0.002      0.000
H27   -3.123  2.955   3.179   0.000   0.000   0.000   0.001      0.008      -0.006     0.000
H28   -1.585  1.266   4.198   0.000   0.000   0.000   0.013      -0.007     -0.019     0.000
H29   -0.279  2.340   3.666   0.000   0.000   0.000   -0.012     0.003      0.001      0.000
H30   -0.939  -0.044  2.243   -0.017  0.129   -0.020  0.767      -6.285     0.966      0.422
H31   -0.296  1.253   1.412   0.000   0.000   0.000   -0.032     0.106      -0.005     0.000
H32   1.297   -0.627  -3.968  0.000   0.000   0.000   0.000      -0.004     0.001      0.000
H33   3.466   -1.662  -3.432  0.000   0.000   0.000   -0.009     0.003      0.014      0.000

Sum of the work: 0.422 eV. Energy above the relaxed shape: 0.368 eV

N#C[C@H](O)[C@H](O)CB(O)O

atom  x (Å)   y (Å)   z (Å)   dx (Å)  dy (Å)  dz (Å)  Fx (eV/Å)  Fy (eV/Å)  Fz (eV/Å)  work (eV)
N1    1.841   1.971   1.930   0.009   0.012   0.029   -0.960     -0.735     -0.278     0.013
C2    0.937   1.256   1.748   0.003   0.014   -0.029  1.292      1.007      0.462      -0.002
C3    -0.205  0.388   1.522   0.021   0.018   -0.031  -1.885     0.058      1.910      0.049
O4    0.264   -0.937  1.508   0.018   0.023   0.013   -1.575     -1.340     -0.528     0.033
C5    -0.954  0.769   0.231   -0.001  0.022   -0.020  0.284      -1.727     0.507      0.024
O6    -2.007  -0.167  0.121   0.038   -0.022  -0.004  -0.838     0.639      0.795      0.025
C7    -0.018  0.715   -0.937  0.000   0.005   0.019   -0.520     0.251      -0.835     0.007
B8    0.565   -0.686  -1.275  -0.007  0.035   0.001   0.078      -1.093     0.267      0.019
O9    1.876   -1.001  -1.393  -0.011  0.017   0.042   -1.084     -1.444     -0.571     0.018
O10   -0.320  -1.732  -1.492  0.018   -0.005  0.006   -1.010     2.536      0.452      0.014
H11   -0.956  0.529   2.425   -0.035  0.027   0.039   1.387      -0.120     -1.650     0.058
H12   -0.546  -1.529  1.354   -0.010  -0.024  -0.008  1.667      1.432      0.302      0.027
H13   -1.395  1.726   0.380   -0.028  -0.023  0.002   -0.301     0.882      -0.025     0.006
H14   -1.832  -0.840  -0.522  -0.028  -0.011  -0.012  0.502      -0.427     -0.641     0.001
H15   0.732   1.462   -0.796  -0.038  0.011   0.017   0.643      0.457      -0.004     0.010
H16   -0.593  1.018   -1.814  0.005   -0.018  0.010   -0.037     0.125      -0.127     0.002
H17   2.483   -0.326  -1.227  0.006   -0.030  -0.007  1.226      1.510      0.420      0.020
H18   0.105   -2.530  -1.661  0.018   0.035   0.035   1.130      -2.013     -0.455     0.033

Sum of the work: 0.357 eV. Energy above the relaxed shape: 0.369 eV

CC(=O)OCC(O)(O)CC#N

atom  x (Å)   y (Å)   z (Å)   dx (Å)  dy (Å)  dz (Å)  Fx (eV/Å)  Fy (eV/Å)  Fz (eV/Å)  work (eV)
C1    -2.179  -1.744  -0.921  0.000   0.000   0.000   -0.003     0.010      -0.012     0.000
C2    -1.348  -0.506  -0.955  0.000   0.000   0.000   -0.012     -0.002     0.008      0.000
O3    -0.815  -0.047  -1.940  0.000   0.000   0.000   0.011      0.000      -0.004     0.000
O4    -1.221  0.040   0.266   0.000   0.000   0.000   0.006      -0.009     0.000      0.000
C5    -0.458  1.248   0.355   0.000   0.000   0.000   -0.044     0.020      -0.006     0.000
C6    1.056   1.051   0.339   0.000   0.000   0.000   -0.085     0.092      0.211      0.000
O7    1.587   2.260   0.830   0.000   0.000   0.000   0.016      0.012      -0.025     0.000
O8    1.575   0.833   -0.934  0.000   0.000   0.000   0.031      -0.041     0.046      0.000
C9    1.536   -0.059  1.288   0.000   0.000   0.000   -1.259     0.448      3.106      0.000
C10   1.169   -1.399  0.837   0.000   0.000   0.000   -0.058     0.089      0.190      0.000
N11   0.880   -2.456  0.469   0.000   0.000   0.000   0.012      0.017      -0.007     0.000
H12   -1.556  -2.539  -0.508  0.000   0.000   0.000   -0.002     -0.004     0.000      0.000
H13   -3.041  -1.613  -0.273  0.000   0.000   0.000   0.005      0.001      -0.002     0.000
H14   -2.481  -2.005  -1.929  0.000   0.000   0.000   0.005      0.001      0.010      0.000
H15   -0.730  1.930   -0.449  0.000   0.000   0.000   0.001      -0.002     -0.005     0.000
H16   -0.730  1.683   1.312   0.000   0.000   0.000   0.017      -0.011     -0.013     0.000
H17   2.143   2.600   0.124   0.000   0.000   0.000   -0.010     0.005      -0.001     0.000
H18   0.846   0.602   -1.532  0.000   0.000   0.000   -0.015     -0.018     -0.010     0.000
H19   2.621   0.009   1.328   0.000   0.000   0.000   -0.052     0.030      0.180      0.000
H20   1.066   0.143   2.491   -0.079  0.033   0.201   1.436      -0.638     -3.664     0.435

Sum of the work: 0.435 eV. Energy above the relaxed shape: 0.533 eV

COc1ccc(-c2ccc(F)cc2)[nH]1

atom  x (Å)   y (Å)   z (Å)   dx (Å)  dy (Å)  dz (Å)  Fx (eV/Å)  Fy (eV/Å)  Fz (eV/Å)  work (eV)
C1    -2.516  -3.110  -2.150  0.090   0.024   -0.067  -3.286     -0.598     1.550      0.207
O2    -2.386  -1.741  -1.672  0.081   0.062   -0.058  -2.964     -2.405     -2.177     0.131
C3    -1.283  -1.636  -1.032  -0.010  -0.075  0.010   -4.611     8.797      0.450      0.305
C4    -0.247  -2.234  -0.797  -0.085  0.100   0.011   10.176     -9.616     0.301      0.912
C5    0.774   -1.440  -0.203  0.004   0.049   -0.072  -1.935     2.719      0.666      -0.039
C6    0.266   -0.148  0.017   0.066   0.100   -0.004  -2.685     -5.804     -3.027     0.373
C7    0.823   1.013   0.565   0.106   0.036   -0.052  3.048      -6.739     3.681      0.055
C8    1.739   0.960   1.686   0.022   0.042   0.092   -2.303     -2.690     -3.656     0.250
C9    2.166   2.055   2.193   -0.069  -0.017  0.030   -0.134     6.418      -0.238     0.053
C10   1.746   3.459   1.754   0.014   0.163   -0.003  -8.332     -14.303    -7.227     1.213
F11   2.246   4.392   2.185   0.023   -0.026  -0.127  6.074      11.026     5.378      0.415
C12   0.663   3.474   0.761   -0.077  0.074   -0.040  7.914      -15.696    7.609      1.038
C13   0.318   2.101   0.335   0.076   -0.134  0.105   -7.285     13.593     -6.359     1.521
N14   -1.079  -0.343  -0.570  -0.025  -0.037  -0.009  5.378      -1.431     1.563      0.048
H15   -3.709  -3.240  -2.562  -0.106  -0.031  -0.061  3.724      0.388      1.032      0.235
H16   -2.383  -3.762  -1.164  0.109   0.081   0.098   -0.269     0.870      -2.423     0.098
H17   -1.741  -3.294  -2.902  0.121   0.054   -0.050  -0.439     -0.217     0.129      0.036
H18   0.058   -3.284  -1.184  0.080   0.076   -0.091  -0.892     1.837      0.849      0.005
H19   1.701   -1.722  0.130   -0.065  0.037   -0.043  2.009      -0.973     0.409      0.092
H20   1.971   -0.025  1.938   -0.108  0.021   0.017   0.895      -1.129     0.981      0.052
H21   2.881   2.061   2.900   -0.123  0.028   -0.019  2.309      -0.075     2.621      0.168
H22   0.434   4.270   0.520   0.051   -0.104  0.019   -5.014     13.200     -5.001     0.862
H23   -0.612  2.303   -0.667  -0.106  -0.012  -0.119  2.716      -1.184     3.001      0.315
H24   -1.704  0.322   -0.567  0.059   -0.080  -0.055  -4.095     4.009      -0.114     0.278

Sum of the work: 8.623 eV. Energy above the relaxed shape: 8.142 eV